Bond strengths (calculated, isolated molecules, 298.15 K, some bonds left out, machine-learned potential, ±3 kJ/mol):

**OCC1CCCC1c1ccccc1**

bond: radicals formed | bond dissociation enthalpy (kJ/mol)
C-C: [CH2]O + [CH]1CCCC1c1ccccc1 | 352
C-H: OCC1CCC[C]1c1ccccc1 + [H] | 359
C-H: O[CH]C1CCCC1c1ccccc1 + [H] | 395
C-O: [OH] + [CH2]C1CCCC1c1ccccc1 | 397
C-H: OC[C]1CCCC1c1ccccc1 + [H] | 400
C-H: OCC1C[CH]CC1c1ccccc1 + [H] | 403
C-H: OCC1[CH]CCC1c1ccccc1 + [H] | 403
C-H: OCC1CC[CH]C1c1ccccc1 + [H] | 406
C-C: OCC1[CH]CCC1 + [c]1ccccc1 | 421
O-H: [O]CC1CCCC1c1ccccc1 + [H] | 439
C-H: OCC1CCCC1c1[c]cccc1 + [H] | 471
C-H: OCC1CCCC1c1c[c]ccc1 + [H] | 471
C-H: OCC1CCCC1c1cc[c]cc1 + [H] | 473

**CNc1ccc(NC)c(C(N=Cc2ncncc2C=O)=NO)c1**

N-O: CNc1ccc(NC)c(C(=[N])N=Cc2ncncc2C=O)c1 + [OH] | 260
C-N: [CH3] + CNc1ccc([NH])cc1C(N=Cc1ncncc1C=O)=NO | 281
C-N: CNc1ccc([NH])c(C(N=Cc2ncncc2C=O)=NO)c1 + [CH3] | 291
C-N: CNc1ccc(NC)c([C]=NO)c1 + [N]=Cc1ncncc1C=O | 353
N-H: C[N]c1ccc(NC)c(C(N=Cc2ncncc2C=O)=NO)c1 + [H] | 360
O-H: CNc1ccc(NC)c(C(N=Cc2ncncc2C=O)=N[O])c1 + [H] | 360
N-H: C[N]c1ccc(NC)cc1C(N=Cc1ncncc1C=O)=NO + [H] | 363
C-H: [CH2]Nc1ccc(NC)cc1C(N=Cc1ncncc1C=O)=NO + [H] | 380
C-H: [CH2]Nc1ccc(NC)c(C(N=Cc2ncncc2C=O)=NO)c1 + [H] | 389
C-H: CNc1ccc(NC)c(C(N=[C]c2ncncc2C=O)=NO)c1 + [H] | 408
C-C: CNc1ccc(NC)c(C(N=Cc2[c]cncn2)=NO)c1 + [CH]=O | 410
C-N: C[NH] + CNc1cc[c]cc1C(N=Cc1ncncc1C=O)=NO | 417
C-C: [CH]=NC(=NO)c1cc(NC)ccc1NC + O=Cc1[c]ncnc1 | 422
C-N: CNc1cc[c]c(C(N=Cc2ncncc2C=O)=NO)c1 + C[NH] | 426
C-C: CNc1[c]cc(NC)cc1 + O=Cc1cncnc1C=N[C]=NO | 442
C-H: CNc1ccc(NC)c(C(N=Cc2ncn[c]c2C=O)=NO)c1 + [H] | 456
C-H: CNc1ccc(NC)c(C(N=Cc2n[c]ncc2C=O)=NO)c1 + [H] | 465
C-H: CNc1[c]cc(NC)c(C(N=Cc2ncncc2C=O)=NO)c1 + [H] | 472
C-H: CNc1c[c]c(NC)c(C(N=Cc2ncncc2C=O)=NO)c1 + [H] | 477
C-H: CNc1[c]c(C(N=Cc2ncncc2C=O)=NO)c(NC)cc1 + [H] | 480